Isomers, calculated (isolated molecules, 298.15 K):

C13H16O3S (±1.1 kJ/mol):

isomer	enthalpy above the lowest of these (kJ/mol)
C=C[C@H](O/C=C\c1ccc(OC)cc1)[S@](C)=O	0.0
C=C[C@H](O/C=C/c1ccc(OC)cc1)[S@@](C)=O	3.5
C=C[C@H](O/C=C\c1ccc(OC)cc1)[S@@](C)=O	4.0
C=C[C@H](O/C=C/c1ccc(OC)cc1)[S@](C)=O	6.5

C4H6BNO2 (±0.8 kJ/mol):

isomer	enthalpy above the lowest of these (kJ/mol)
C#C[C@H]1N[C@@H]1B(O)O	0.0
C#C[C@H]1N[C@H]1B(O)O	3.9

C14H24O3S (±3 kJ/mol):

isomer	enthalpy above the lowest of these (kJ/mol)
OCC[C@H]1C[C@@]2(O)CCOC[C@@H]2[C@H]2CSCC[C@H]12	0.0
O=S(=O)(C1CCCCC1)[C@]12CCCO[C@H]1CCC2	10.4
CO[C@H]1C[C@H]2CC[C@@](C)(C(C)=O)C[C@@H]2S[C@H]1OC	35.0
C1CO[C@H](OC[C@H]2CCC[C@@H]3SCC[C@H]3CO2)C1	83.2
CCS[C@H]1OC[C@H](CC(=O)C2CCC2)C[C@@H]1OC	153.6

C12H18FN3O3S (±1.3 kJ/mol):

isomer	enthalpy above the lowest of these (kJ/mol)
C[C@H]1C[C@H](F)C[C@@H](OC(=O)c2nnns2)C[C@@H]1CCO	0.0
C[C@H]1C[C@H](F)C[C@@H](OC(=O)c2nnns2)C[C@H]1CCO	13.0
C[C@H]1C[C@H](F)C[C@H](OC(=O)c2nnns2)C[C@H]1CCO	14.3
C[C@H]1C[C@@H](F)C[C@H](OC(=O)c2nnns2)C[C@@H]1CCO	14.6

C13H11NO2 (±3 kJ/mol):

isomer	enthalpy above the lowest of these (kJ/mol)
O=C(O)c1cnccc1Cc1ccccc1	0.0
COC(=O)c1cncc(-c2ccccc2)c1	30.8
CC(=O)Oc1cnccc1-c1ccccc1	31.6
COC(=O)c1cnccc1-c1ccccc1	45.2

C7H9F6N (±1 kJ/mol):

isomer	enthalpy above the lowest of these (kJ/mol)
FC(F)(F)[C@H]1CCC[C@@H](C(F)(F)F)N1	0.0
FC(F)(F)[C@H]1CCC[C@H](C(F)(F)F)N1	3.8